Enthalpies of isomers (computed, gas phase, 298.15 K)

C9H14O (±0.2 kcal/mol)

isomer: relative enthalpy (kcal/mol)
C=C(C)/C=C(/OC)C1CC1: 0.0
C=C(C)/C=C(\OC)C1CC1: 2.2

C5H9F2NOS (±0.5 kcal/mol)

CSCC(=O)NCC(F)F: 0.0
CN(CS)C(=O)CC(F)F: 6.3

C7H5NO (±0.4 kcal/mol)

N#Cc1cccc(O)c1: 0.0
C#Cc1cncc(O)c1: 39.5
[O-][N+]#Cc1ccccc1: 52.7